# Effects of one substituent, calculated (isolated molecules, 298.15 K, machine-learned potential, ±2 kJ/mol)

## Bond dissociation enthalpy

substituent: molecule | product | bond dissociation enthalpy (kJ/mol)
acetamido: CC(=O)NCN(C=O)CC(C)(C)C | CC(=O)NC[N]C=O + [CH2]C(C)(C)C | 409.4
2-hydroxyethyl: CC(C)(C)CN(C=O)CCCO | [CH2]C(C)(C)C + O=C[N]CCCO | 398.2
4-pyridyl: CC(C)(C)CN(C=O)Cc1ccncc1 | [CH2]C(C)(C)C + O=C[N]Cc1ccncc1 | 399.4
H: CN(C=O)CC(C)(C)C | C[N]C=O + [CH2]C(C)(C)C | 391.9
silyl: CC(C)(C)CN(C=O)C[SiH3] | [CH2]C(C)(C)C + O=C[N]C[SiH3] | 376.6
nitro: CC(C)(C)CN(C=O)C[N+](=O)[O-] | [CH2]C(C)(C)C + O=C[N]C[N+](=O)[O-] | 410.9

substituent: molecule | product | bond dissociation enthalpy (kJ/mol)
carbamoyl: CC(C)(C)CNC(=O)NCC(N)=O | CC(C)(C)C[N]C(=O)NCC(N)=O + [H] | 428.9
formyl: CC(C)(C)CNC(=O)NCC=O | CC(C)(C)C[N]C(=O)NCC=O + [H] | 428.1
methylthio: CSCNC(=O)NCC(C)(C)C | CSCNC(=O)[N]CC(C)(C)C + [H] | 427.7
phenyl: CC(C)(C)CNC(=O)NCc1ccccc1 | CC(C)(C)C[N]C(=O)NCc1ccccc1 + [H] | 429.8
acetamido: CC(=O)NCNC(=O)NCC(C)(C)C | CC(=O)NCNC(=O)[N]CC(C)(C)C + [H] | 432.0
aminomethyl: CC(C)(C)CNC(=O)NCCN | CC(C)(C)C[N]C(=O)NCCN + [H] | 426.9
cyclopropyl: CC(C)(C)CNC(=O)NCC1CC1 | CC(C)(C)C[N]C(=O)NCC1CC1 + [H] | 423.6
ethynyl: C#CCNC(=O)NCC(C)(C)C | C#CCNC(=O)[N]CC(C)(C)C + [H] | 424.7
methoxy: COCNC(=O)NCC(C)(C)C | COCNC(=O)[N]CC(C)(C)C + [H] | 432.7
hydroxy: CC(C)(C)CNC(=O)NCO | CC(C)(C)C[N]C(=O)NCO + [H] | 432.3
hydroxymethyl: CC(C)(C)CNC(=O)NCCO | CC(C)(C)C[N]C(=O)NCCO + [H] | 424.8
methyl: CCNC(=O)NCC(C)(C)C | CCNC(=O)[N]CC(C)(C)C + [H] | 422.5

## Hydrolysis of the C(=O)-O bond with O

substituent: molecule | product | reaction enthalpy (kJ/mol)
H: CC#CCCOC(C)=O | CC#CCCO + CC(=O)O | 12.2
methoxy: CC#CCC(OC)OC(C)=O | CC#CCC(O)OC + CC(=O)O | 1.8
chloro: CC#CCC(Cl)OC(C)=O | CC#CCC(O)Cl + CC(=O)O | -1.7
hydroxy: CC#CCC(O)OC(C)=O | CC#CCC(O)O + CC(=O)O | 11.4
methyl: CC#CCC(C)OC(C)=O | CC#CCC(C)O + CC(=O)O | 10.6
trifluoromethoxy: CC#CCC(OC(C)=O)OC(F)(F)F | CC#CCC(O)OC(F)(F)F + CC(=O)O | -2.5
acetyl: CC#CCC(OC(C)=O)C(C)=O | CC#CCC(O)C(C)=O + CC(=O)O | 2.6